Enthalpies of homolysis of COC1CC1C (computed, gas phase, 298.15 K, from a machine-learned potential, ±0.018 eV)

bond: radicals formed, enthalpy of homolysis (eV)
C-O: methyl radical ([CH3]) + CC1CC1[O], 3.043
C-O: methoxy radical (C[O]) + CC1[CH]C1, 4.082
C-H: [CH2]OC1CC1C + hydrogen atom ([H]), 4.186
C-H: [CH2]C1CC1OC + hydrogen atom ([H]), 4.249
C-C: COC1[CH]C1 + methyl radical ([CH3]), 4.278
C-H: CO[C]1CC1C + hydrogen atom ([H]), 4.455
C-H: COC1C[C]1C + hydrogen atom ([H]), 4.585
C-H: COC1[CH]C1C + hydrogen atom ([H]), 4.729